Conformers (calculated, isolated molecules, atoms numbered as in the SMILES, hydrogens last, ±0.4 kJ/mol)

CC(C)(CB(O)O)[C@]1(C)CO[C@@H]2SCC[C@]2([N+](=O)[O-])[C@H]1O:

conformer,shape,energy above the lowest (kJ/mol)
1,C1-C2-C4-B5 -53°; C2-C4-B5-O6 -101°; C4-B5-O6-H30 7°; C4-B5-O7-H31 177°; C1-C2-C8-C9 -73°; hydrogen bond O6-H···O11 2.05 Å; hydrogen bond O21-H···O19 1.94 Å,0.0
2,C1-C2-C4-B5 56°; C2-C4-B5-O6 -71°; C4-B5-O6-H30 -176°; C4-B5-O7-H31 -5°; C1-C2-C8-C9 -165°; C2 on C8 equatorial; C9 on C8 axial; S13 on C12 axial; C15 on C16 equatorial; N17 on C16 axial; O21 on C20 equatorial; hydrogen bond O21-H···O18 1.88 Å,1.0
3,C1-C2-C4-B5 179°; C2-C4-B5-O6 120°; C4-B5-O6-H30 -178°; C4-B5-O7-H31 -178°; C1-C2-C8-C9 -41°; C2 on C8 equatorial; C9 on C8 axial; S13 on C12 axial; C15 on C16 equatorial; N17 on C16 axial; O21 on C20 equatorial; hydrogen bond O21-H···O19 1.87 Å,9.2
4,C1-C2-C4-B5 -170°; C2-C4-B5-O6 -131°; C4-B5-O6-H30 4°; C4-B5-O7-H31 -1°; C1-C2-C8-C9 -165°; C2 on C8 equatorial; C9 on C8 axial; S13 on C12 axial; C15 on C16 equatorial; N17 on C16 axial; O21 on C20 equatorial; hydrogen bond O21-H···O18 1.85 Å,15.4
5,C1-C2-C4-B5 -59°; C2-C4-B5-O6 -111°; C4-B5-O6-H30 179°; C4-B5-O7-H31 178°; C1-C2-C8-C9 46°; hydrogen bond O21-H···O6 1.92 Å,27.9

C[S@](=O)[C@H]1C(=O)N[C@H]1S(C)(=O)=O:

conformer,shape,energy above the lowest (kJ/mol)
1,C1-S2-C4-C5 69°; N7-C8-S9-C10 32°,0.0
2,C1-S2-C4-C5 -26°; N7-C8-S9-C10 -177°,6.8
3,C1-S2-C4-C5 176°; N7-C8-S9-C10 46°,14.7

C[S@](=O)[C@@H]1C(=O)N[C@H]1S(C)(=O)=O:

conformer,shape,energy above the lowest (kJ/mol)
1,C1-S2-C4-C5 -76°; N7-C8-S9-C10 -180°,0.0
2,C1-S2-C4-C5 172°; N7-C8-S9-C10 47°,4.9

C[S@](=O)[C@@H]1C(=O)N[C@@H]1S(C)(=O)=O:

conformer,shape,energy above the lowest (kJ/mol)
1,C1-S2-C4-C5 -78°; N7-C8-S9-C10 178°,0.0
2,C1-S2-C4-C5 176°; N7-C8-S9-C10 -45°,11.1
3,C1-S2-C4-C5 -78°; N7-C8-S9-C10 -72°,15.0
4,C1-S2-C4-C5 -57°; N7-C8-S9-C10 -51°,18.2
5,C1-S2-C4-C5 -55°; N7-C8-S9-C10 76°,24.4

C=Cc1cnc([Si](C)(C)CNCc2nnon2)cn1:

conformer,shape,energy above the lowest (kJ/mol)
1,C1-C2-C3-C4 -179°; N5-C6-Si7-C8 127°; C6-Si7-C10-N11 52°; Si7-C10-N11-C12 173°; C10-N11-C12-C13 -78°; hydrogen bond N11-H···N5 2.26 Å,0.0
2,C1-C2-C3-C4 -180°; N5-C6-Si7-C8 48°; C6-Si7-C10-N11 68°; Si7-C10-N11-C12 179°; C10-N11-C12-C13 -59°,0.0
3,C1-C2-C3-C4 3°; N5-C6-Si7-C8 -164°; C6-Si7-C10-N11 66°; Si7-C10-N11-C12 -171°; C10-N11-C12-C13 65°; hydrogen bond N11-H···N5 2.23 Å,1.4
4,C1-C2-C3-C4 -7°; N5-C6-Si7-C8 161°; C6-Si7-C10-N11 -64°; Si7-C10-N11-C12 172°; C10-N11-C12-C13 -177°; hydrogen bond N11-H···N5 2.19 Å,1.4
5,C1-C2-C3-C4 179°; N5-C6-Si7-C8 79°; C6-Si7-C10-N11 61°; Si7-C10-N11-C12 -178°; C10-N11-C12-C13 58°,1.5

O=C1NC[C@H]1CCO:

conformer,shape,energy above the lowest (kJ/mol)
1,C4-C5-C6-C7 167°; C5-C6-C7-O8 -75°; C6-C7-O8-H17 61°; hydrogen bond O8-H···O1 1.93 Å,0.0
2,C4-C5-C6-C7 71°; C5-C6-C7-O8 82°; C6-C7-O8-H17 -58°; hydrogen bond O8-H···O1 2.01 Å,9.9
3,C4-C5-C6-C7 -81°; C5-C6-C7-O8 60°; C6-C7-O8-H17 179°,10.4
4,C4-C5-C6-C7 57°; C5-C6-C7-O8 -72°; C6-C7-O8-H17 -179°,13.8
5,C4-C5-C6-C7 -73°; C5-C6-C7-O8 -60°; C6-C7-O8-H17 -178°,14.0